**Calculated bond strengths (gas phase, 298.15 K, some bonds left out, ±0.02 eV)**

**C#CCCCC(C)=O**

{"bond": "C-H", "radicals_formed": "[C]#CCCCC(C)=O + hydrogen atom, [H]", "bond_dissociation_enthalpy_ev": 5.762}
{"bond": "C-C", "radicals_formed": "[C]#C + [CH2]CCC(C)=O", "bond_dissociation_enthalpy_ev": 5.470}
{"bond": "C-H", "radicals_formed": "C#CC[CH]CC(C)=O + hydrogen atom, [H]", "bond_dissociation_enthalpy_ev": 4.358}
{"bond": "C-H", "radicals_formed": "C#CCCCC([CH2])=O + hydrogen atom, [H]", "bond_dissociation_enthalpy_ev": 4.183}
{"bond": "C-H", "radicals_formed": "C#CCC[CH]C(C)=O + hydrogen atom, [H]", "bond_dissociation_enthalpy_ev": 4.026}
{"bond": "C-H", "radicals_formed": "C#C[CH]CCC(C)=O + hydrogen atom, [H]", "bond_dissociation_enthalpy_ev": 3.890}
{"bond": "C-C", "radicals_formed": "C#CC[CH2] + [CH2]C(C)=O", "bond_dissociation_enthalpy_ev": 3.723}
{"bond": "C-C", "radicals_formed": "C#CCCC[C]=O + methyl radical, [CH3]", "bond_dissociation_enthalpy_ev": 3.687}
{"bond": "C-C", "radicals_formed": "C#CCC[CH2] + acetyl radical, C[C]=O", "bond_dissociation_enthalpy_ev": 3.673}
{"bond": "C-C", "radicals_formed": "C#C[CH2] + [CH2]CC(C)=O", "bond_dissociation_enthalpy_ev": 3.447}

**N#Cc1ccncc1**

{"bond": "C-C", "radicals_formed": "[C]#N + [c]1ccncc1", "bond_dissociation_enthalpy_ev": 5.673}
{"bond": "C-H", "radicals_formed": "N#Cc1[c]cncc1 + hydrogen atom, [H]", "bond_dissociation_enthalpy_ev": 4.989}
{"bond": "C-H", "radicals_formed": "N#Cc1c[c]ncc1 + hydrogen atom, [H]", "bond_dissociation_enthalpy_ev": 4.688}

**OCCCOC(F)(F)F**

{"bond": "C-F", "radicals_formed": "OCCCO[C](F)F + fluorine atom, [F]", "bond_dissociation_enthalpy_ev": 5.567}
{"bond": "O-H", "radicals_formed": "[O]CCCOC(F)(F)F + hydrogen atom, [H]", "bond_dissociation_enthalpy_ev": 4.571}
{"bond": "C-O", "radicals_formed": "[O]CCCO + F[C](F)F", "bond_dissociation_enthalpy_ev": 4.568}
{"bond": "C-H", "radicals_formed": "OC[CH]COC(F)(F)F + hydrogen atom, [H]", "bond_dissociation_enthalpy_ev": 4.408}
{"bond": "C-O", "radicals_formed": "[CH2]CCO + [O]C(F)(F)F", "bond_dissociation_enthalpy_ev": 4.355}
{"bond": "C-H", "radicals_formed": "OCC[CH]OC(F)(F)F + hydrogen atom, [H]", "bond_dissociation_enthalpy_ev": 4.321}
{"bond": "C-O", "radicals_formed": "hydroxyl radical, [OH] + [CH2]CCOC(F)(F)F", "bond_dissociation_enthalpy_ev": 4.121}
{"bond": "C-H", "radicals_formed": "O[CH]CCOC(F)(F)F + hydrogen atom, [H]", "bond_dissociation_enthalpy_ev": 4.110}
{"bond": "C-C", "radicals_formed": "[CH2]CO + [CH2]OC(F)(F)F", "bond_dissociation_enthalpy_ev": 3.996}
{"bond": "C-C", "radicals_formed": "[CH2]O + [CH2]COC(F)(F)F", "bond_dissociation_enthalpy_ev": 3.838}

**N#CC=CC(=O)O**

{"bond": "C-C", "radicals_formed": "[C]#N + [CH]=CC(=O)O", "bond_dissociation_enthalpy_ev": 5.675}
{"bond": "C-H", "radicals_formed": "N#CC=[C]C(=O)O + hydrogen atom, [H]", "bond_dissociation_enthalpy_ev": 4.978}
{"bond": "O-H", "radicals_formed": "N#CC=CC([O])=O + hydrogen atom, [H]", "bond_dissociation_enthalpy_ev": 4.839}
{"bond": "C-O", "radicals_formed": "N#CC=C[C]=O + hydroxyl radical, [OH]", "bond_dissociation_enthalpy_ev": 4.765}
{"bond": "C-H", "radicals_formed": "N#C[C]=CC(=O)O + hydrogen atom, [H]", "bond_dissociation_enthalpy_ev": 4.685}
{"bond": "C-C", "radicals_formed": "[CH]=CC#N + O=[C]O", "bond_dissociation_enthalpy_ev": 4.547}

**CC(O)O[N+](=O)[O-]**

{"bond": "O-H", "radicals_formed": "CC([O])O[N+](=O)[O-] + hydrogen atom, [H]", "bond_dissociation_enthalpy_ev": 4.710}
{"bond": "C-H", "radicals_formed": "[CH2]C(O)O[N+](=O)[O-] + hydrogen atom, [H]", "bond_dissociation_enthalpy_ev": 4.523}
{"bond": "C-O", "radicals_formed": "C[CH]O + [O][N+](=O)[O-]", "bond_dissociation_enthalpy_ev": 3.802}
{"bond": "N-O", "radicals_formed": "CC([O])O + O=[N+][O-]", "bond_dissociation_enthalpy_ev": 1.781}

**CC(C)C(F)Cl**

{"bond": "C-F", "radicals_formed": "CC(C)[CH]Cl + fluorine atom, [F]", "bond_dissociation_enthalpy_ev": 4.877}
{"bond": "C-H", "radicals_formed": "[CH2]C(C)C(F)Cl + hydrogen atom, [H]", "bond_dissociation_enthalpy_ev": 4.437}
{"bond": "C-H", "radicals_formed": "CC(C)[C](F)Cl + hydrogen atom, [H]", "bond_dissociation_enthalpy_ev": 4.259}
{"bond": "C-H", "radicals_formed": "C[C](C)C(F)Cl + hydrogen atom, [H]", "bond_dissociation_enthalpy_ev": 4.162}
{"bond": "C-C", "radicals_formed": "isopropyl radical, C[CH]C + F[CH]Cl", "bond_dissociation_enthalpy_ev": 3.957}
{"bond": "C-C", "radicals_formed": "methyl radical, [CH3] + C[CH]C(F)Cl", "bond_dissociation_enthalpy_ev": 3.849}
{"bond": "C-Cl", "radicals_formed": "CC(C)[CH]F + chlorine atom, [Cl]", "bond_dissociation_enthalpy_ev": 3.742}